**Computed conformers (isolated molecules, atoms numbered as in the SMILES, hydrogens last, from a machine-learned potential, ±0.1 kcal/mol)**

**C=CC[C@H](O)/C=C/[S@@](C)=O**

conformer,shape,relative energy (kcal/mol)
1,C1-C2-C3-C4 106°; C2-C3-C4-O5 -61°; C3-C4-O5-H17 44°; C3-C4-C6-C7 118°; C6-C7-S8-C9 -118°,0.00
2,C1-C2-C3-C4 -14°; C2-C3-C4-O5 -63°; C3-C4-O5-H17 46°; C3-C4-C6-C7 118°; C6-C7-S8-C9 -118°,1.41
3,C1-C2-C3-C4 -116°; C2-C3-C4-O5 -168°; C3-C4-O5-H17 -56°; C3-C4-C6-C7 130°; C6-C7-S8-C9 -118°,2.33
4,C1-C2-C3-C4 -124°; C2-C3-C4-O5 -61°; C3-C4-O5-H17 -58°; C3-C4-C6-C7 129°; C6-C7-S8-C9 -117°,2.35
5,C1-C2-C3-C4 110°; C2-C3-C4-O5 -175°; C3-C4-O5-H17 -53°; C3-C4-C6-C7 126°; C6-C7-S8-C9 -117°,2.53

**C=CC[C@H](O)/C=C\[S@@](C)=O**

conformer,shape,relative energy (kcal/mol)
1,C1-C2-C3-C4 123°; C2-C3-C4-O5 62°; C3-C4-O5-H17 164°; C3-C4-C6-C7 160°; C6-C7-S8-C9 -96°; hydrogen bond O5-H···O10 1.76 Å,0.00
2,C1-C2-C3-C4 -118°; C2-C3-C4-O5 -170°; C3-C4-O5-H17 166°; C3-C4-C6-C7 156°; C6-C7-S8-C9 -96°; hydrogen bond O5-H···O10 1.76 Å,0.03
3,C1-C2-C3-C4 -124°; C2-C3-C4-O5 -62°; C3-C4-O5-H17 166°; C3-C4-C6-C7 156°; C6-C7-S8-C9 -96°; hydrogen bond O5-H···O10 1.75 Å,0.33
4,C1-C2-C3-C4 -118°; C2-C3-C4-O5 -172°; C3-C4-O5-H17 -55°; C3-C4-C6-C7 98°; C6-C7-S8-C9 -146°; hydrogen bond O5-H···O10 1.83 Å,1.27
5,C1-C2-C3-C4 110°; C2-C3-C4-O5 -177°; C3-C4-O5-H17 -55°; C3-C4-C6-C7 99°; C6-C7-S8-C9 -147°; hydrogen bond O5-H···O10 1.83 Å,1.54